# Reaction thermochemistry (calculated, gas phase, 298.15 K, ±1.7 to 4 kJ/mol)

reaction: ΔH (kJ/mol)
- COC=CO + hydrogen ([H][H]) ⇌ COCCO: -106.1
- NCNC(=O)OCC(=O)O + water (O) ⇌ NCN + O=C(O)COC(=O)O: 41.4
- C=CCC(C(=O)NCF)S(C)(=O)=O + water (O) ⇌ CS(=O)(=O)C(CCCO)C(=O)NCF: -35.1
- C=Cc1cocc1-c1ccccc1 + hydrogen bromide (Br) ⇌ BrCCc1cocc1-c1ccccc1: -65.9
- CC(=O)Nc1ccc(C(C)(C)C)cn1 + chlorine (ClCl) ⇌ CC(=O)Nc1ncc(C(C)(C)C)cc1Cl + hydrogen chloride (Cl): -107.5
- C=C(C)C(C)CC + chlorine (ClCl) ⇌ C=C(C)C(C)CCCl + hydrogen chloride (Cl): -122.6
- O=C(O)C1CCN(F)C1 + methane (C) ⇌ CC1CCN(F)C1 + formic acid (O=CO): 39.3
- C#Cc1cccc(S(=O)(=O)NCSC)c1 + chlorine (ClCl) ⇌ C#Cc1cccc(S(=O)(=O)NCSCCl)c1 + hydrogen chloride (Cl): -115.6
- O=C(OCBr)c1cccc(CO)c1 + ammonia (N) ⇌ NCOC(=O)c1cccc(CO)c1 + hydrogen bromide (Br): -18.5
- Cc1ccc(C(C)C)nn1 + chlorine (ClCl) ⇌ Cc1cc(Cl)c(C(C)C)nn1 + hydrogen chloride (Cl): -120.1
- C#CCC(N)C(=O)OC + methane (C) ⇌ C#CCCN + methyl acetate (COC(C)=O): 17.3
- CN(C)CC(=O)OCC(=O)O + methanol (CO) ⇌ COC(=O)COC(=O)CN(C)C + water (O): -19.9